Calculated proton affinities (isolated molecules, 298.15 K, ±0.6 kcal/mol)

**COC(=O)CC(CO)CCC(C)C**

{"ion_formed": "COC(=[OH+])CC(CO)CCC(C)C", "atom": "O", "proton_affinity_kcal_per_mol": 216.8}

**COC(=O)CCC(Br)CN**

{"ion_formed": "COC(=O)CCC(Br)C[NH3+]", "atom": "N", "proton_affinity_kcal_per_mol": 228.6}

**COC(=O)CCC(C#N)CC(N)=O**

{"ion_formed": "COC(=O)CCC(C#N)CC(N)=[OH+]", "atom": "O", "proton_affinity_kcal_per_mol": 219.0}
{"ion_formed": "COC(=[OH+])CCC(C#N)CC(N)=O", "atom": "O", "proton_affinity_kcal_per_mol": 218.5}
{"ion_formed": "COC(=O)CCC(C#[NH+])CC(N)=O", "atom": "N", "proton_affinity_kcal_per_mol": 201.1}